## Proton affinities, calculated (gas phase, 298.15 K, from a machine-learned potential, ±0.5 kcal/mol)

### CC#CCC#N

ion formed,atom,proton affinity (kcal/mol)
CC#CCC#[NH+],N,188.2

### CN(C)C1CCCC(c2ccccc2)O1

ion formed,atom,proton affinity (kcal/mol)
C[NH+](C)C1CCCC(c2ccccc2)O1,N,230.8

### O=[N+]([O-])C1CCCC([N+](=O)[O-])N1

ion formed,atom,proton affinity (kcal/mol)
O=[N+]([O-])C1CCCC([N+](=O)[O-])[NH2+]1,N,197.5

### O=C(O)CC(=O)B(O)O

ion formed,atom,proton affinity (kcal/mol)
O=C(CC(O)=[OH+])B(O)O,O,202.8
O=C(O)CC(=[OH+])B(O)O,O,195.6

### CC(=O)OC(=S)CCO

ion formed,atom,proton affinity (kcal/mol)
CC(=O)OC(=[SH+])CCO,S,205.3
CC(=[OH+])OC(=S)CCO,O,204.9

### CSc1ccc2ccc(C=O)cc2n1

ion formed,atom,proton affinity (kcal/mol)
CSc1ccc2ccc(C=O)cc2[nH+]1,N,223.6
CSc1ccc2ccc(C=[OH+])cc2n1,O,204.1
C[SH+]c1ccc2ccc(C=O)cc2n1,S,195.7